Distorted molecules, computed positions (Å), displacements from the relaxed shape (Å), forces (eV/Å, ±0.009) and work on the way back, half of force times distance (eV). Atoms in the order of the SMILES, hydrogens last

# CC(=O)CC(=O)CCC(=O)[Si](C)(C)C

| atom | x (Å) | y (Å) | z (Å) | dx (Å) | dy (Å) | dz (Å) | Fx (eV/Å) | Fy (eV/Å) | Fz (eV/Å) | work (eV) |
| --- | --- | --- | --- | --- | --- | --- | --- | --- | --- | --- |
| C1 | 2.103 | -0.783 | -3.590 | 0.011 | -0.001 | -0.039 | -1.125 | 0.631 | 2.427 | 0.054 |
| C2 | 3.168 | -0.051 | -2.802 | -0.006 | -0.001 | 0.009 | 2.726 | -0.543 | -1.340 | 0.014 |
| O3 | 4.392 | -0.190 | -3.040 | 0.041 | 0.012 | 0.010 | -2.739 | 0.185 | 0.527 | 0.052 |
| C4 | 2.742 | 0.907 | -1.746 | 0.016 | -0.009 | -0.012 | -2.093 | 0.658 | 0.140 | 0.021 |
| C5 | 2.220 | 0.238 | -0.487 | -0.025 | 0.023 | -0.005 | 0.498 | -1.306 | -0.239 | 0.021 |
| O6 | 2.169 | -0.982 | -0.413 | 0.008 | 0.009 | -0.012 | -0.158 | 0.798 | 0.083 | -0.002 |
| C7 | 1.863 | 1.102 | 0.690 | -0.034 | -0.006 | -0.001 | 1.288 | 1.061 | 0.252 | 0.025 |
| C8 | 0.709 | 0.572 | 1.454 | -0.011 | 0.028 | -0.010 | -0.013 | -1.906 | 1.480 | 0.034 |
| C9 | -0.518 | 0.453 | 0.621 | 0.012 | -0.027 | 0.010 | -0.899 | 0.947 | -1.807 | 0.027 |
| O10 | -0.482 | 0.859 | -0.566 | 0.012 | -0.005 | -0.014 | -0.115 | -0.781 | 1.736 | 0.011 |
| Si11 | -2.221 | -0.246 | 1.283 | -0.035 | 0.004 | 0.021 | 1.173 | -0.788 | -1.425 | 0.037 |
| C12 | -3.497 | 0.975 | 0.840 | 0.018 | -0.004 | 0.006 | -1.424 | 0.131 | -0.577 | 0.015 |
| C13 | -2.424 | -1.868 | 0.318 | -0.006 | -0.013 | -0.028 | 0.810 | -0.041 | 0.360 | 0.007 |
| C14 | -2.109 | -0.526 | 3.078 | -0.033 | 0.006 | -0.026 | 1.893 | -0.190 | 0.502 | 0.038 |
| H15 | 1.436 | -0.051 | -4.073 | -0.022 | 0.014 | 0.001 | 0.267 | -0.333 | 0.042 | 0.005 |
| H16 | 1.487 | -1.328 | -2.804 | 0.021 | -0.012 | 0.034 | 0.571 | 0.553 | -1.058 | 0.015 |
| H17 | 2.532 | -1.472 | -4.255 | 0.000 | 0.003 | 0.006 | 0.503 | -0.717 | -0.929 | 0.004 |
| H18 | 3.537 | 1.571 | -1.508 | -0.018 | -0.005 | -0.033 | 0.811 | 0.494 | 0.279 | 0.013 |
| H19 | 1.879 | 1.557 | -2.083 | -0.014 | 0.024 | -0.002 | 0.782 | -0.660 | 0.116 | 0.014 |
| H20 | 1.653 | 2.118 | 0.361 | -0.029 | 0.003 | 0.027 | 0.037 | 0.054 | -0.159 | 0.003 |
| H21 | 2.777 | 1.176 | 1.338 | -0.005 | 0.013 | 0.010 | -0.687 | -0.173 | -0.505 | 0.002 |
| H22 | 0.477 | 1.115 | 2.387 | -0.024 | -0.019 | 0.029 | 0.129 | 0.014 | -0.434 | 0.008 |
| H23 | 0.949 | -0.478 | 1.817 | 0.012 | -0.008 | 0.006 | -0.267 | 0.986 | -0.370 | 0.007 |
| H24 | -3.404 | 1.913 | 1.370 | -0.030 | -0.007 | 0.004 | 0.116 | 0.236 | 0.115 | 0.002 |
| H25 | -3.519 | 1.185 | -0.240 | -0.020 | -0.005 | -0.005 | 0.254 | -0.028 | 0.301 | 0.003 |
| H26 | -4.511 | 0.585 | 1.063 | -0.008 | -0.008 | -0.029 | 0.497 | 0.108 | 0.046 | 0.003 |
| H27 | -1.585 | -2.581 | 0.560 | 0.027 | -0.025 | -0.004 | -0.782 | 0.712 | -0.260 | 0.019 |
| H28 | -2.414 | -1.676 | -0.767 | 0.013 | 0.000 | -0.038 | -0.035 | -0.091 | 0.408 | 0.008 |
| H29 | -3.358 | -2.351 | 0.600 | 0.004 | -0.022 | -0.022 | -0.086 | -0.088 | -0.110 | -0.002 |
| H30 | -2.983 | -0.960 | 3.461 | 0.022 | 0.000 | -0.022 | -1.394 | -0.458 | 0.623 | 0.022 |
| H31 | -1.290 | -1.227 | 3.349 | -0.021 | -0.004 | -0.006 | -0.362 | 0.321 | -0.342 | -0.004 |
| H32 | -1.884 | 0.389 | 3.615 | 0.016 | -0.012 | -0.028 | -0.177 | 0.213 | 0.115 | 0.004 |

Sum of the work: 0.480 eV. Energy above the relaxed shape: 0.488 eV

# CC(C)(C)/C(Cc1ccc(C(F)(F)F)cc1)=N\O

| atom | x (Å) | y (Å) | z (Å) | dx (Å) | dy (Å) | dz (Å) | Fx (eV/Å) | Fy (eV/Å) | Fz (eV/Å) | work (eV) |
| --- | --- | --- | --- | --- | --- | --- | --- | --- | --- | --- |
| C1 | -2.078 | -0.847 | -0.682 | 0.000 | 0.000 | 0.000 | 0.002 | -0.027 | 0.002 | 0.000 |
| C2 | -2.109 | 0.000 | 0.593 | 0.000 | 0.000 | 0.000 | -0.013 | -0.026 | 0.026 | 0.000 |
| C3 | -3.470 | -0.235 | 1.262 | 0.000 | 0.000 | 0.000 | -0.002 | 0.006 | -0.011 | 0.000 |
| C4 | -1.956 | 1.471 | 0.187 | 0.000 | 0.000 | 0.000 | 0.009 | -0.005 | 0.012 | 0.000 |
| C5 | -0.974 | -0.390 | 1.541 | 0.000 | 0.000 | 0.000 | 0.265 | 0.066 | -0.353 | 0.000 |
| C6 | 0.088 | -1.381 | 1.129 | 0.000 | 0.000 | 0.000 | 0.711 | -0.425 | -1.415 | 0.000 |
| C7 | 1.145 | -0.882 | 0.030 | 0.048 | -0.084 | -0.135 | -4.125 | 7.384 | 11.837 | 1.208 |
| C8 | 1.669 | 0.451 | 0.417 | 0.000 | 0.000 | 0.000 | 0.595 | -1.494 | -2.051 | 0.000 |
| C9 | 2.613 | 0.983 | -0.448 | 0.000 | 0.000 | 0.000 | -0.571 | 0.312 | 1.006 | 0.000 |
| C10 | 2.997 | 0.267 | -1.579 | 0.000 | 0.000 | 0.000 | -0.055 | -0.830 | -0.587 | 0.000 |
| C11 | 4.005 | 0.876 | -2.506 | 0.000 | 0.000 | 0.000 | -0.019 | -0.079 | -0.040 | 0.000 |
| F12 | 4.377 | 0.037 | -3.477 | 0.000 | 0.000 | 0.000 | 0.001 | 0.022 | 0.007 | 0.000 |
| F13 | 3.526 | 1.979 | -3.101 | 0.000 | 0.000 | 0.000 | -0.004 | -0.002 | 0.019 | 0.000 |
| F14 | 5.115 | 1.247 | -1.854 | 0.000 | 0.000 | 0.000 | -0.007 | 0.003 | 0.011 | 0.000 |
| C15 | 2.442 | -0.977 | -1.840 | 0.000 | 0.000 | 0.000 | 0.988 | 0.711 | -0.786 | 0.000 |
| C16 | 1.495 | -1.502 | -0.967 | 0.000 | 0.000 | 0.000 | 2.289 | -5.240 | -7.486 | 0.000 |
| N17 | -0.758 | 0.079 | 2.716 | 0.000 | 0.000 | 0.000 | 0.045 | 0.025 | -0.010 | 0.000 |
| O18 | -1.685 | 1.052 | 3.124 | 0.000 | 0.000 | 0.000 | -0.010 | -0.039 | 0.014 | 0.000 |
| H19 | -2.881 | -0.515 | -1.338 | 0.000 | 0.000 | 0.000 | -0.009 | 0.009 | -0.004 | 0.000 |
| H20 | -1.140 | -0.741 | -1.224 | 0.000 | 0.000 | 0.000 | -0.019 | 0.003 | 0.006 | 0.000 |
| H21 | -2.243 | -1.904 | -0.470 | 0.000 | 0.000 | 0.000 | 0.010 | 0.021 | -0.003 | 0.000 |
| H22 | -3.562 | -1.270 | 1.594 | 0.000 | 0.000 | 0.000 | 0.000 | 0.000 | -0.002 | 0.000 |
| H23 | -4.257 | -0.047 | 0.530 | 0.000 | 0.000 | 0.000 | 0.001 | 0.006 | 0.010 | 0.000 |
| H24 | -3.624 | 0.416 | 2.116 | 0.000 | 0.000 | 0.000 | 0.003 | -0.006 | -0.006 | 0.000 |
| H25 | -1.024 | 1.623 | -0.358 | 0.000 | 0.000 | 0.000 | -0.002 | 0.010 | 0.001 | 0.000 |
| H26 | -2.782 | 1.748 | -0.470 | 0.000 | 0.000 | 0.000 | 0.007 | 0.004 | 0.000 | 0.000 |
| H27 | -1.966 | 2.126 | 1.054 | 0.000 | 0.000 | 0.000 | -0.005 | 0.000 | -0.008 | 0.000 |
| H28 | -0.366 | -2.267 | 0.686 | 0.000 | 0.000 | 0.000 | -0.191 | -0.114 | 0.177 | 0.000 |
| H29 | 0.604 | -1.694 | 2.037 | 0.000 | 0.000 | 0.000 | 0.179 | 0.105 | -0.154 | 0.000 |
| H30 | 1.368 | 1.004 | 1.296 | 0.000 | 0.000 | 0.000 | -0.202 | -0.364 | -0.005 | 0.000 |
| H31 | 3.050 | 1.952 | -0.248 | 0.000 | 0.000 | 0.000 | 0.049 | 0.034 | -0.025 | 0.000 |
| H32 | 2.743 | -1.530 | -2.717 | 0.000 | 0.000 | 0.000 | 0.027 | 0.040 | -0.002 | 0.000 |
| H33 | 1.057 | -2.470 | -1.175 | 0.000 | 0.000 | 0.000 | 0.063 | -0.111 | -0.182 | 0.000 |
| H34 | -1.371 | 1.255 | 4.008 | 0.000 | 0.000 | 0.000 | -0.008 | 0.002 | 0.004 | 0.000 |

Sum of the work: 1.208 eV. Energy above the relaxed shape: 1.089 eV